## Conformers, calculated (isolated molecules, atoms numbered as in the SMILES, hydrogens last, ±0.4 kJ/mol)

### O=C(c1ccccc1)[C@H]1CO[C@]2(Sc3ccncn3)C[C@H]12

conformer: shape | ΔE (kJ/mol)
1: O1-C2-C3-C4 171°; O1-C2-C9-C10 3°; O11-C12-S13-C14 79°; C12-S13-C14-C15 -178° | 0.00
2: O1-C2-C3-C4 12°; O1-C2-C9-C10 -118°; O11-C12-S13-C14 79°; C12-S13-C14-C15 175° | 3.07
3: O1-C2-C3-C4 -175°; O1-C2-C9-C10 -107°; O11-C12-S13-C14 -84°; C12-S13-C14-C15 179° | 8.20
4: O1-C2-C3-C4 -174°; O1-C2-C9-C10 -105°; O11-C12-S13-C14 -80°; C12-S13-C14-C15 178° | 10.87

### O=C(c1ccccc1)[C@H]1CO[C@@]2(Sc3ccncn3)C[C@@H]12

1: O1-C2-C3-C4 -176°; O1-C2-C9-C10 -20°; O11-C12-S13-C14 -75°; C12-S13-C14-C15 172° | 0.00
2: O1-C2-C3-C4 1°; O1-C2-C9-C10 -19°; O11-C12-S13-C14 -74°; C12-S13-C14-C15 171° | 0.03
3: O1-C2-C3-C4 2°; O1-C2-C9-C10 -19°; O11-C12-S13-C14 80°; C12-S13-C14-C15 -9° | 2.61
4: O1-C2-C3-C4 -175°; O1-C2-C9-C10 -106°; O11-C12-S13-C14 81°; C12-S13-C14-C15 -11° | 8.84
5: O1-C2-C3-C4 1°; O1-C2-C9-C10 -17°; O11-C12-S13-C14 85°; C12-S13-C14-C15 -180° | 9.08

### O=C(c1ccccc1)[C@H]1Cc2ncsc21

1: O1-C2-C3-C4 -4°; O1-C2-C9-C10 12° | 0.00
2: O1-C2-C3-C4 1°; O1-C2-C9-C10 -108° | 1.40
3: O1-C2-C3-C4 11°; O1-C2-C9-C10 113° | 8.87
4: O1-C2-C3-C4 -12°; O1-C2-C9-C10 128° | 9.02